Computed bond strengths of OCc1cccc(C=NO)c1 (isolated molecules, 298.15 K, from a machine-learned potential, ±0.02 eV)

{"bond": "C-H", "radicals_formed": "OCc1[c]c(C=NO)ccc1 + [H] (hydrogen atom)", "bond_dissociation_enthalpy_ev": 4.943}
{"bond": "C-H", "radicals_formed": "OCc1cc[c]c(C=NO)c1 + [H] (hydrogen atom)", "bond_dissociation_enthalpy_ev": 4.917}
{"bond": "C-H", "radicals_formed": "OCc1[c]ccc(C=NO)c1 + [H] (hydrogen atom)", "bond_dissociation_enthalpy_ev": 4.901}
{"bond": "C-H", "radicals_formed": "OCc1c[c]cc(C=NO)c1 + [H] (hydrogen atom)", "bond_dissociation_enthalpy_ev": 4.892}
{"bond": "C-C", "radicals_formed": "OCc1c[c]ccc1 + [CH]=NO", "bond_dissociation_enthalpy_ev": 4.863}
{"bond": "O-H", "radicals_formed": "[O]Cc1cccc(C=NO)c1 + [H] (hydrogen atom)", "bond_dissociation_enthalpy_ev": 4.560}
{"bond": "C-H", "radicals_formed": "OCc1cccc([C]=NO)c1 + [H] (hydrogen atom)", "bond_dissociation_enthalpy_ev": 4.504}
{"bond": "C-C", "radicals_formed": "[CH2]O + ON=Cc1c[c]ccc1", "bond_dissociation_enthalpy_ev": 4.305}
{"bond": "C-H", "radicals_formed": "O[CH]c1cccc(C=NO)c1 + [H] (hydrogen atom)", "bond_dissociation_enthalpy_ev": 3.604}
{"bond": "O-H", "radicals_formed": "[O]N=Cc1cccc(CO)c1 + [H] (hydrogen atom)", "bond_dissociation_enthalpy_ev": 3.602}
{"bond": "C-O", "radicals_formed": "[OH] (hydroxyl radical) + [CH2]c1cccc(C=NO)c1", "bond_dissociation_enthalpy_ev": 3.528}
{"bond": "N-O", "radicals_formed": "[N]=Cc1cccc(CO)c1 + [OH] (hydroxyl radical)", "bond_dissociation_enthalpy_ev": 2.727}